Calculated conformers of CC(=O)N[P@H]CC(=O)O (gas phase, atoms numbered as in the SMILES, hydrogens last, machine-learned potential, ±0.4 kJ/mol)

conformer,shape,energy above the lowest (kJ/mol)
1,C1-C2-N4-P5 178°; C2-N4-P5-C6 55°; N4-P5-C6-C7 -117°; P5-C6-C7-O8 -107°; C6-C7-O9-H17 -4°; hydrogen bond O9-H···O3 1.77 Å,0.0
2,C1-C2-N4-P5 -176°; C2-N4-P5-C6 56°; N4-P5-C6-C7 77°; P5-C6-C7-O8 -22°; C6-C7-O9-H17 178°,2.2
3,C1-C2-N4-P5 174°; C2-N4-P5-C6 60°; N4-P5-C6-C7 -169°; P5-C6-C7-O8 11°; C6-C7-O9-H17 -179°,5.7
4,C1-C2-N4-P5 173°; C2-N4-P5-C6 74°; N4-P5-C6-C7 -61°; P5-C6-C7-O8 -84°; C6-C7-O9-H17 -174°,5.9
5,C1-C2-N4-P5 -1°; C2-N4-P5-C6 -126°; N4-P5-C6-C7 -50°; P5-C6-C7-O8 1°; C6-C7-O9-H17 -179°; hydrogen bond N4-H···O8 2.29 Å,7.8

17
CC(=O)N[P@H]CC(=O)O conformer 1, 0.0 kJ/mol
C -2.760 0.231 0.586
C -1.360 -0.029 0.100
O -0.906 0.566 -0.867
N -0.625 -0.942 0.797
P 0.986 -1.456 0.419
C 1.903 0.162 0.358
C 2.483 0.464 -1.009
O 3.659 0.386 -1.244
O 1.601 0.814 -1.948
H -2.808 1.249 0.966
H -3.436 0.160 -0.261
H -3.075 -0.458 1.366
H -1.076 -1.386 1.579
H 0.788 -1.589 -0.970
H 2.724 0.120 1.068
H 1.212 0.950 0.653
H 0.691 0.758 -1.595

17
CC(=O)N[P@H]CC(=O)O conformer 2, 2.2 kJ/mol
C -0.849 -0.171 2.703
C 0.094 -0.495 1.572
O 0.308 -1.636 1.213
N 0.686 0.584 0.960
P 1.717 0.511 -0.413
C 0.650 -0.363 -1.641
C -0.382 0.561 -2.210
O -0.773 1.574 -1.686
O -0.863 0.126 -3.390
H -0.702 -0.898 3.497
H -0.714 0.835 3.093
H -1.870 -0.272 2.338
H 0.395 1.497 1.262
H 2.418 -0.649 -0.029
H 0.145 -1.206 -1.166
H 1.273 -0.765 -2.441
H -1.533 0.766 -3.662

17
CC(=O)N[P@H]CC(=O)O conformer 3, 5.7 kJ/mol
C 2.848 0.797 -1.216
C 1.511 0.734 -0.520
O 0.646 1.569 -0.698
N 1.340 -0.314 0.354
P -0.016 -0.551 1.399
C -1.372 -0.639 0.146
C -2.693 -0.589 0.848
O -2.842 -0.312 2.012
O -3.724 -0.882 0.033
H 2.703 1.189 -2.217
H 3.486 1.490 -0.669
H 3.344 -0.170 -1.264
H 2.115 -0.946 0.459
H -0.218 0.799 1.740
H -1.297 -1.565 -0.423
H -1.308 0.193 -0.554
H -4.523 -0.803 0.570

17
CC(=O)N[P@H]CC(=O)O conformer 4, 5.9 kJ/mol
C -0.967 2.513 0.274
C -0.826 1.054 -0.081
O -0.726 0.669 -1.225
N -0.854 0.179 0.986
P -0.886 -1.538 0.893
C 0.838 -1.996 0.400
C 1.301 -1.447 -0.913
O 1.079 -1.944 -1.984
O 2.016 -0.313 -0.760
H -1.999 2.811 0.097
H -0.714 2.723 1.310
H -0.330 3.093 -0.386
H -0.995 0.584 1.895
H -1.450 -1.626 -0.393
H 0.830 -3.083 0.330
H 1.502 -1.696 1.208
H 2.180 0.018 -1.652